# Torsional profiles of O=c1ccn([C@@H]2CO2)cc1, computed (gas phase, the rest relaxed at each angle, atoms numbered as in the SMILES, hydrogens last, machine-learned potential, ±0.4 kJ/mol)

C4-N5-C6-C7 angle (degrees): energy (kJ/mol)
-120: 1
-60: 3
0: 5
60: 2
120: 4
180: 4